## Computed electron affinities of radicals (isolated molecules, 298.15 K, machine-learned potential, ±0.5 kcal/mol)

{"radical": "O=C(O)[C]1C=CNC=C1", "anion": "O=C(O)[C-]1C=CNC=C1", "electron_affinity_kcal_per_mol": 20.0}
{"radical": "O=C(O)C1C=C[N]C=C1", "anion": "O=C(O)C1C=C[N-]C=C1", "electron_affinity_kcal_per_mol": 47.6}